# Computed reaction thermochemistry (gas phase, 298.15 K, ±0.6 kcal/mol)

reaction: ΔH (kcal/mol), ΔG (kcal/mol)
- NC(C(=O)OCCl)[N+](=O)[O-] + methane (C) = CC(=O)OCCl + NC[N+](=O)[O-]: 0.7, -2.7
- NC(C(=O)OCCl)[N+](=O)[O-] + water (O) = NC(C(=O)O)[N+](=O)[O-] + OCCl: 0.2, -1.3
- C=CNC(C=C)SC + hydrogen peroxide (OO) = C=CNC(C=C)S(C)=O + water (O): -53.0, -51.3
- C=CNC(C=C)SC + hydrogen ([H][H]) = C=CNC(CC)SC: -30.3, -22.1
- ON=Cc1cncnn1 + nitric acid (O[N+](=O)[O-]) = O=[N+]([O-])c1ncnnc1C=NO + water (O): -20.7, -19.3
- ON=Cc1cncnn1 + chlorine (ClCl) = ON=Cc1nncnc1Cl + hydrogen chloride (Cl): -26.4, -25.9